**Isomers, computed (gas phase, 298.15 K, ±0.3 kcal/mol)**

**C15H20N6O3**

isomer: ΔH relative to the lowest isomer listed (kcal/mol)
- NC(=O)[C@@H]1CCCCN[C@H]1Oc1ccccc1[C@H](O)n1ncnn1: 0.0
- NC(=O)[C@@H]1CCCCN[C@H]1Oc1ccccc1[C@@H](O)n1ncnn1: 1.3
- NC(=O)[C@@H]1CCCCN[C@@H]1Oc1ccccc1[C@@H](O)n1ncnn1: 3.0
- NC(=O)[C@@H]1CCCCN[C@@H]1Oc1ccccc1[C@H](O)n1ncnn1: 5.6

**C11H20OS**

- CCO[C@@H]1CC[C@@H]2CSCCC[C@H]21: 0.0
- CCO[C@@H]1CC[C@H]2CSCCC[C@H]21: 0.3
- CCO[C@@H]1CC[C@H]2CSCCC[C@@H]21: 0.7
- CCO[C@@H]1CC[C@@H]2CSCCC[C@@H]21: 1.0

**C6H5N3S**

- Nc1cncc2ncsc12: 0.0
- Nc1snc2cnccc12: 12.8
- Nc1ccc2snnc2c1: 15.2
- N#C[C@@H]1CSc2nc[nH]c21: 19.5
- C=CCc1snnc1C#N: 47.4

**C14H21Br2F3O3S2**

- CC(C)[C@@H]1[C@@H](O[C@H](C)Br)[C@](Br)(CS)S[C@@H]2OCOC[C@@]12C(F)(F)F: 0.0
- CC(C)[C@@H]1[C@@H](O[C@@H](C)Br)[C@](Br)(CS)S[C@@H]2OCOC[C@]12C(F)(F)F: 1.8
- CC(C)[C@@H]1[C@@H](O[C@@H](C)Br)[C@@](Br)(CS)S[C@H]2OCOC[C@]21C(F)(F)F: 2.4
- CC(C)[C@@H]1[C@@H](O[C@@H](C)Br)[C@](Br)(CS)S[C@H]2OCOC[C@@]21C(F)(F)F: 6.6